Computed enthalpies of isomers (isolated molecules, 298.15 K)

C5H6O5 (±0.8 kJ/mol)

isomer: relative enthalpy (kJ/mol)
O=C(O)[C@H]1C[C@H](O)OC1=O: 1
O=C(O)[C@H]1C[C@@H](O)OC1=O: 0

C11H16BBrN4O4S (±1.3 kJ/mol)

C[C@H]1CO[C@H]2CCN[C@@H]2[C@@H]1NC(=O)OB(O)c1nnc(Br)s1: 22
C[C@H]1CO[C@H]2CCN[C@H]2[C@@H]1NC(=O)OB(O)c1nnc(Br)s1: 13
C[C@H]1CO[C@@H]2CCN[C@H]2[C@H]1NC(=O)OB(O)c1nnc(Br)s1: 12
C[C@H]1CO[C@H]2CCN[C@H]2[C@H]1NC(=O)OB(O)c1nnc(Br)s1: 0

C6H11NO2S (±1.9 kJ/mol)

CS(=O)(=O)C=C=CCCN: 209
CS[C@H](O)/C=C/C(=O)CN: 93
CC(=O)N/C=C(/C)[S@](C)=O: 59
CO[C@](O)(CC#N)CSC: 56
CSC/C(O)=C/NC(C)=O: 0